Reaction enthalpies from bond strengths (computed, gas phase, 298.15 K, bond dissociation enthalpies in kJ/mol, machine-learned potential, ±3 kJ/mol):

c1ccc(Cc2ccc3cccnc3c2)cc1 + OO → OCc1ccccc1 + Oc1ccc2cccnc2c1
Broken: C-C in c1ccc(Cc2ccc3cccnc3c2)cc1 382.4, O-O in OO 209.5
Formed: C-O in OCc1ccccc1 340.2, C-O in Oc1ccc2cccnc2c1 470.2
ΔH = 591.9 - 810.4 = -218.5 kJ/mol